# Calculated reaction enthalpies from bond strengths (isolated molecules, 298.15 K, bond dissociation enthalpies in kJ/mol, from a machine-learned potential, ±2 kJ/mol)

COC(C)(C)CC=O + methane (C) -> ethane (CC) + CC(C)(O)CC=O; broken C-O in COC(C)(C)CC=O 346, C-H in methane (C) 438; formed C-C in ethane (CC) 377, O-H in CC(C)(O)CC=O 455; ΔH 784 - 832 = -48 kJ/mol

COC(C)(C)CCO + hydrogen peroxide (OO) -> COC(C)(C)CO + OCO; broken C-C in COC(C)(C)CCO 369, O-O in hydrogen peroxide (OO) 210; formed C-O in COC(C)(C)CO 403, C-O in OCO 413; ΔH 579 - 816 = -237 kJ/mol

COC(C)(C)CN(C)C + hydrogen peroxide (OO) -> CN(C)CO + COC(C)(C)O; broken C-C in COC(C)(C)CN(C)C 315, O-O in hydrogen peroxide (OO) 210; formed C-O in CN(C)CO 377, C-O in COC(C)(C)O 419; ΔH 525 - 796 = -271 kJ/mol

COC(C)(C)CO + hydrogen ([H][H]) -> CC(C)(O)CO + methane (C); broken O-C in COC(C)(C)CO 346, H-H in hydrogen ([H][H]) 435; formed O-H in CC(C)(O)CO 445, C-H in methane (C) 438; ΔH 781 - 883 = -102 kJ/mol